**Computed conformers (gas phase, atoms numbered as in the SMILES, hydrogens last, from a machine-learned potential, ±0.004 eV)**

NC[C@H]1CCN[C@H]2[C@H]1ON[C@@H]2S

conformer: shape | energy above the lowest (eV)
- 1: H13-N1-C2-C3 166°; N1-C2-C3-C4 65°; N10-C11-S12-H27 74°; C2 on C3 axial; C11 on C7 equatorial; O9 on C8 equatorial | 0.000
- 2: H13-N1-C2-C3 -61°; N1-C2-C3-C4 67°; N10-C11-S12-H27 -74°; C2 on C3 axial; C11 on C7 equatorial; O9 on C8 equatorial | 0.025
- 3: H13-N1-C2-C3 69°; N1-C2-C3-C4 67°; N10-C11-S12-H27 -82°; C2 on C3 axial; C11 on C7 equatorial; O9 on C8 equatorial | 0.088
- 4: H13-N1-C2-C3 -177°; N1-C2-C3-C4 164°; N10-C11-S12-H27 -49°; C2 on C3 axial; C11 on C7 equatorial; O9 on C8 equatorial; hydrogen bond N1-H···O9 2.20 Å | 0.092
- 5: H13-N1-C2-C3 78°; N1-C2-C3-C4 -55°; N10-C11-S12-H27 65°; C2 on C3 axial; C11 on C7 equatorial; O9 on C8 equatorial | 0.128

NC[C@H]1CCN[C@H]2[C@@H]1ON[C@H]2S

- 1: H13-N1-C2-C3 -177°; N1-C2-C3-C4 161°; N10-C11-S12-H27 -82°; hydrogen bond N1-H···O9 2.22 Å | 0.000
- 2: H13-N1-C2-C3 -85°; N1-C2-C3-C4 -68°; N10-C11-S12-H27 77° | 0.007
- 3: H13-N1-C2-C3 48°; N1-C2-C3-C4 171°; N10-C11-S12-H27 -86°; hydrogen bond N1-H···O9 2.29 Å | 0.039
- 4: H13-N1-C2-C3 61°; N1-C2-C3-C4 68°; N10-C11-S12-H27 -87° | 0.049
- 5: H13-N1-C2-C3 60°; N1-C2-C3-C4 64°; N10-C11-S12-H27 60° | 0.093

NC[C@H]1CCN[C@H]2[C@@H]1ON[C@@H]2S

- 1: H13-N1-C2-C3 -178°; N1-C2-C3-C4 58°; N10-C11-S12-H27 42°; C2 on C3 axial; C11 on C7 equatorial; O9 on C8 axial | 0.000
- 2: H13-N1-C2-C3 -175°; N1-C2-C3-C4 60°; N10-C11-S12-H27 -31°; C2 on C3 axial; C11 on C7 equatorial; O9 on C8 axial | 0.010
- 3: H13-N1-C2-C3 71°; N1-C2-C3-C4 68°; N10-C11-S12-H27 -52° | 0.018
- 4: H13-N1-C2-C3 65°; N1-C2-C3-C4 167°; N10-C11-S12-H27 -9°; C2 on C3 axial; C11 on C7 equatorial; O9 on C8 axial | 0.036
- 5: H13-N1-C2-C3 -77°; N1-C2-C3-C4 62°; N10-C11-S12-H27 59° | 0.048

COC(=O)c1nc(/C=N/O)c(C)nc1C(=O)O

- 1: C1-O2-C3-O4 7°; O2-C3-C5-N6 -96°; N6-C7-C8-N9 179°; C8-N9-O10-H22 180°; N13-C14-C15-O16 180°; hydrogen bond O17-H···N13 2.00 Å | 0.000
- 2: C1-O2-C3-O4 5°; O2-C3-C5-N6 -90°; N6-C7-C8-N9 -179°; C8-N9-O10-H22 -179°; N13-C14-C15-O16 175° | 0.115
- 3: C1-O2-C3-O4 0°; O2-C3-C5-N6 51°; N6-C7-C8-N9 179°; C8-N9-O10-H22 180°; N13-C14-C15-O16 -135° | 0.130

N#CC(C#N)NC(=O)c1ccccc1

- 1: C2-C3-N6-C7 137°; C3-N6-C7-O8 -5°; N6-C7-C9-C10 -158° | 0.000
- 2: C2-C3-N6-C7 -68°; C3-N6-C7-O8 7°; N6-C7-C9-C10 -23° | 0.115
- 3: C2-C3-N6-C7 111°; C3-N6-C7-O8 -153°; N6-C7-C9-C10 -142° | 0.224

Cc1cc(Br)cc(CO)n1

- 1: C6-C7-C8-O9 177°; C7-C8-O9-H18 3°; hydrogen bond O9-H···N10 1.98 Å | 0.000
- 2: C6-C7-C8-O9 0°; C7-C8-O9-H18 -179° | 0.093